Calculated positions (Å), relaxed positions (Å), forces (kcal/mol/Å, ±0.2) and work on the way back, half of force times distance (kcal/mol), distorted molecules. Atoms in the order of the SMILES, hydrogens last

NC(=O)CC(=O)/C=C/c1cccs1:

atom x y z x0 y0 z0 Fx Fy Fz work
N1 -0.596 2.513 2.844 -0.631 2.497 2.809 -10.1 26.3 -38.3 0.6
C2 0.406 1.860 2.195 0.397 1.860 2.197 18.0 -26.9 22.1 -0.1
O3 1.027 0.934 2.724 1.025 0.951 2.705 -12.8 19.6 -14.8 0.3
C4 0.737 2.350 0.798 0.708 2.387 0.803 -23.2 67.4 13.6 1.6
C5 -0.493 2.172 -0.089 -0.482 2.152 -0.111 38.1 -64.1 -15.3 1.0
O6 -1.339 2.999 -0.186 -1.344 3.010 -0.211 -36.2 45.4 2.8 0.3
C7 -0.639 0.878 -0.809 -0.613 0.868 -0.804 31.7 -36.2 3.7 0.6
C8 0.186 -0.217 -0.573 0.161 -0.199 -0.528 -34.9 48.7 4.7 1.0
C9 0.047 -1.533 -1.123 0.030 -1.512 -1.115 -22.2 27.7 -10.7 0.4
C10 0.800 -2.608 -0.824 0.805 -2.608 -0.816 29.3 -13.6 20.4 0.2
C11 0.422 -3.748 -1.584 0.444 -3.761 -1.554 67.8 -39.8 52.0 1.8
C12 -0.602 -3.518 -2.367 -0.602 -3.523 -2.402 -60.3 -15.8 -62.9 1.1
S13 -1.192 -1.918 -2.301 -1.151 -1.906 -2.309 12.2 5.3 9.2 0.2
H14 -0.955 2.116 3.674 -0.970 2.118 3.674 -3.5 -8.9 14.6 0.0
H15 -1.219 3.136 2.304 -1.219 3.119 2.282 16.4 -15.4 13.3 0.0
H16 0.841 3.506 0.860 0.865 3.462 0.848 1.6 -43.5 -2.2 1.0
H17 1.646 1.919 0.443 1.611 1.897 0.456 7.4 -8.3 -3.7 -0.1
H18 -1.441 0.792 -1.536 -1.433 0.809 -1.509 -1.6 4.8 3.4 0.1
H19 0.936 -0.080 0.189 0.945 -0.117 0.218 7.7 -5.5 1.9 0.2
H20 1.601 -2.577 -0.048 1.601 -2.571 -0.086 -17.0 -1.6 -20.2 0.4
H21 0.954 -4.722 -1.454 0.930 -4.719 -1.464 -16.4 21.9 -8.1 0.3
H22 -1.075 -4.224 -3.073 -1.078 -4.214 -3.077 7.9 12.2 14.3 0.0

Sum of the work: 11.0 kcal/mol. Energy above the relaxed shape: 11.1 kcal/mol

C[C@H](CCCc1ccccc1)C(=O)OO:

atom x y z x0 y0 z0 Fx Fy Fz work
C1 1.027 -2.029 2.674 1.052 -2.005 2.652 41.5 7.7 -53.5 1.2
C2 -0.149 -1.254 2.185 -0.171 -1.225 2.177 -34.1 34.3 -10.4 0.9
C3 -0.246 -1.205 0.631 -0.266 -1.205 0.649 -43.7 -39.7 31.6 0.7
C4 -1.475 -0.505 0.099 -1.504 -0.488 0.133 -36.6 25.6 51.9 1.6
C5 -1.573 -0.450 -1.383 -1.580 -0.463 -1.397 -18.4 -6.5 -44.8 0.4
C6 -0.428 0.321 -2.031 -0.449 0.314 -2.017 -15.4 27.4 17.2 0.2
C7 0.649 -0.321 -2.642 0.606 -0.330 -2.660 -32.8 -23.0 8.5 0.7
C8 1.663 0.419 -3.173 1.666 0.396 -3.195 40.6 -18.4 -23.2 0.5
C9 1.667 1.798 -3.076 1.683 1.781 -3.093 68.4 -19.9 -41.2 1.1
C10 0.663 2.424 -2.475 0.634 2.436 -2.454 -55.2 32.7 34.5 1.4
C11 -0.420 1.750 -1.926 -0.421 1.706 -1.922 11.7 -57.4 -11.5 1.2
C12 -0.080 0.212 2.674 -0.069 0.190 2.673 51.9 -4.0 -11.5 0.3
O13 0.859 0.987 2.472 0.831 0.965 2.459 -34.7 -20.7 4.3 0.7
O14 -1.120 0.532 3.419 -1.142 0.531 3.414 -21.1 -0.2 6.0 0.2
O15 -1.068 1.902 3.859 -1.030 1.895 3.860 6.4 -2.7 -3.2 0.1
H16 0.979 -3.046 2.273 0.995 -3.033 2.298 -1.4 1.2 8.3 0.1
H17 1.107 -2.010 3.722 1.118 -2.020 3.739 3.8 -4.1 30.0 0.3
H18 1.969 -1.575 2.213 1.959 -1.551 2.258 -25.5 -12.2 18.3 0.4
H19 -1.086 -1.666 2.597 -1.080 -1.660 2.594 6.2 1.9 -4.1 0.0
H20 0.608 -0.752 0.279 0.635 -0.731 0.254 47.7 20.5 -21.8 1.1
H21 -0.299 -2.256 0.293 -0.265 -2.240 0.297 7.3 7.8 0.1 0.2
H22 -2.404 -0.965 0.570 -2.399 -0.974 0.529 23.0 6.3 -16.9 0.4
H23 -1.524 0.551 0.484 -1.518 0.541 0.502 6.2 -16.8 -5.0 0.1
H24 -1.619 -1.486 -1.767 -1.571 -1.487 -1.777 6.7 8.0 -0.5 0.2
H25 -2.556 -0.011 -1.731 -2.532 -0.020 -1.696 23.1 -5.3 14.0 0.5
H26 0.593 -1.418 -2.720 0.596 -1.409 -2.744 7.0 14.3 -0.4 0.1
H27 2.494 -0.107 -3.691 2.475 -0.121 -3.691 -14.6 11.9 10.1 0.1
H28 2.522 2.340 -3.527 2.504 2.347 -3.508 -17.4 -5.8 10.1 0.2
H29 0.664 3.476 -2.386 0.638 3.514 -2.374 2.4 23.9 -0.2 0.4
H30 -1.240 2.231 -1.435 -1.236 2.222 -1.429 -4.5 8.7 2.7 0.0
H31 -0.188 2.132 3.490 -0.160 2.128 3.468 1.5 4.7 0.8 0.0

Sum of the work: 15.4 kcal/mol. Energy above the relaxed shape: 15.1 kcal/mol